**Conformers (computed, gas phase, atoms numbered as in the SMILES, hydrogens last, ±0.1 kcal/mol)**

Nc1ccccc1OCc1nc(OC(F)(F)F)cc(N)c1S

conformer  shape                                                                                              energy above the lowest (kcal/mol)
1          H23-N1-C2-C3 149°; C6-C7-O8-C9 29°; C7-O8-C9-C10 152°; O8-C9-C10-N11 113°; N11-C12-O13-C14 -3°     0.00
2          H23-N1-C2-C3 161°; C6-C7-O8-C9 -6°; C7-O8-C9-C10 -69°; O8-C9-C10-N11 125°; N11-C12-O13-C14 -10°    0.26
3          H23-N1-C2-C3 -159°; C6-C7-O8-C9 -7°; C7-O8-C9-C10 -172°; O8-C9-C10-N11 -116°; N11-C12-O13-C14 -1°  1.09
4          H23-N1-C2-C3 163°; C6-C7-O8-C9 -97°; C7-O8-C9-C10 -151°; O8-C9-C10-N11 89°; N11-C12-O13-C14 1°     2.38

C#C/C=C\[C@@H](OC=C)C1CCC1

conformer  shape                                                                     energy above the lowest (kcal/mol)
1          C3-C4-C5-O6 137°; C4-C5-O6-C7 -76°; C5-O6-C7-C8 0°; C4-C5-C9-C10 68°      0.00
2          C3-C4-C5-O6 138°; C4-C5-O6-C7 -77°; C5-O6-C7-C8 0°; C4-C5-C9-C10 -67°     0.35
3          C3-C4-C5-O6 138°; C4-C5-O6-C7 -76°; C5-O6-C7-C8 0°; C4-C5-C9-C10 -173°    1.35
4          C3-C4-C5-O6 126°; C4-C5-O6-C7 -71°; C5-O6-C7-C8 173°; C4-C5-C9-C10 -172°  1.80

O=C(O)[C@@H](CCCO)OC(F)(F)F

conformer  shape                                                                                                                                                     energy above the lowest (kcal/mol)
1          O1-C2-O3-H14 -169°; O1-C2-C4-C5 91°; C2-C4-C5-C6 56°; C4-C5-C6-C7 63°; C5-C6-C7-O8 -85°; hydrogen bond O3-H···O8 1.74 Å                                   0.00
2          O1-C2-O3-H14 2°; O1-C2-C4-C5 93°; C2-C4-C5-C6 -57°; C4-C5-C6-C7 -56°; C5-C6-C7-O8 -51°                                                                    0.29
3          O1-C2-O3-H14 2°; O1-C2-C4-C5 69°; C2-C4-C5-C6 63°; C4-C5-C6-C7 -180°; C5-C6-C7-O8 -61°                                                                    0.75
4          O1-C2-O3-H14 2°; O1-C2-C4-C5 94°; C2-C4-C5-C6 -61°; C4-C5-C6-C7 -179°; C5-C6-C7-O8 61°                                                                    0.80
5          O1-C2-O3-H14 180°; O1-C2-C4-C5 57°; C2-C4-C5-C6 -114°; C4-C5-C6-C7 71°; C5-C6-C7-O8 -65°; hydrogen bond O3-H···O9 1.94 Å; hydrogen bond O8-H···O1 1.94 Å  1.07

O=C(CO)CCC(=O)c1ccco1

conformer  shape                                                                                                                   energy above the lowest (kcal/mol)
1          O1-C2-C3-O4 5°; C2-C3-O4-H16 -7°; O1-C2-C5-C6 29°; C2-C5-C6-C7 66°; C5-C6-C7-O8 3°; hydrogen bond O4-H···O1 2.04 Å      0.00
2          O1-C2-C3-O4 -157°; C2-C3-O4-H16 54°; O1-C2-C5-C6 53°; C2-C5-C6-C7 64°; C5-C6-C7-O8 -5°; hydrogen bond O4-H···O8 2.03 Å  1.11
3          O1-C2-C3-O4 -5°; C2-C3-O4-H16 7°; O1-C2-C5-C6 -37°; C2-C5-C6-C7 -65°; C5-C6-C7-O8 0°; hydrogen bond O4-H···O1 2.04 Å    1.19
4          O1-C2-C3-O4 1°; C2-C3-O4-H16 -1°; O1-C2-C5-C6 4°; C2-C5-C6-C7 179°; C5-C6-C7-O8 2°; hydrogen bond O4-H···O1 2.02 Å      1.42

CC#CC1=CCC[C@@H]1CCO

conformer  shape                                                       energy above the lowest (kcal/mol)
1          C7-C8-C9-C10 62°; C8-C9-C10-O11 59°; C9-C10-O11-H25 62°     0.00
2          C7-C8-C9-C10 61°; C8-C9-C10-O11 60°; C9-C10-O11-H25 -179°   0.10
3          C7-C8-C9-C10 -57°; C8-C9-C10-O11 -77°; C9-C10-O11-H25 58°   0.41
4          C7-C8-C9-C10 -176°; C8-C9-C10-O11 -46°; C9-C10-O11-H25 81°  0.42
5          C7-C8-C9-C10 -65°; C8-C9-C10-O11 69°; C9-C10-O11-H25 179°   0.69

CP(C)C[C@@H](O)N=O

conformer  shape                                                                                                      energy above the lowest (kcal/mol)
1          C1-P2-C4-C5 -82°; P2-C4-C5-O6 67°; C4-C5-O6-H18 128°; C4-C5-N7-O8 -126°; hydrogen bond O6-H···O8 1.91 Å    0.00
2          C1-P2-C4-C5 -169°; P2-C4-C5-O6 171°; C4-C5-O6-H18 127°; C4-C5-N7-O8 -125°; hydrogen bond O6-H···O8 1.92 Å  0.93
3          C1-P2-C4-C5 -45°; P2-C4-C5-O6 75°; C4-C5-O6-H18 123°; C4-C5-N7-O8 -123°; hydrogen bond O6-H···O8 1.89 Å    1.18
4          C1-P2-C4-C5 -98°; P2-C4-C5-O6 -58°; C4-C5-O6-H18 66°; C4-C5-N7-O8 -110°                                    1.88
5          C1-P2-C4-C5 -77°; P2-C4-C5-O6 165°; C4-C5-O6-H18 129°; C4-C5-N7-O8 -127°; hydrogen bond O6-H···O8 1.91 Å   2.26